Tautomers, calculated (gas phase, 298.15 K, ±0.5 to 1 kcal/mol):

tautomer A: tautomer B | ΔH (A to B) (kcal/mol) | ΔG (A to B) (kcal/mol)
COc1ccnc(NO)n1: COc1cc[nH]c(=NO)n1 | 5.5 | 5.3
COc1ccnc(NO)n1: COc1ccnc(=NO)[nH]1 | 12.9 | 12.7
CC(=O)c1cccc(Cc2ccccc2)c1: C=C(O)c1cccc(Cc2ccccc2)c1 | 12.5 | 12.9
CC(=O)Oc1ccccc1CO: C=C(O)Oc1ccccc1CO | 24.7 | 25.5
CCc1c[nH]cc1Oc1cc(C=NO)ccc1[N+](=O)[O-]: CCc1c[nH]cc1Oc1cc(CN=O)ccc1[N+](=O)[O-] | 18.2 | 18.0
Cc1nc(NC(=O)N(OC=NO)c2nnnn2C(=O)P(C)C)co1: C=C1NC(NC(=O)N(OCN=O)c2nnnn2C(=O)P(C)C)=CO1 | 46.1 | 45.9
Cc1nc(NC(=O)N(OC=NO)c2nnnn2C(=O)P(C)C)co1: Cc1nc(N=C(O)N(OCN=O)c2nnnn2C(=O)P(C)C)co1 | 26.6 | 26.8
Cc1nc(NC(=O)N(OC=NO)c2nnnn2C(=O)P(C)C)co1: Cc1nc(N=C(O)N(OC=NO)c2nnnn2C(=O)P(C)C)co1 | 12.2 | 12.3
Cc1nc(NC(=O)N(OC=NO)c2nnnn2C(=O)P(C)C)co1: C=C1NC(NC(=O)N(OC=NO)c2nnnn2C(=O)P(C)C)=CO1 | 32.1 | 32.1
COc1cccc(C(=O)CCc2ccccc2)c1: COc1cccc(C(O)=CCc2ccccc2)c1 | 11.1 | 11.4